# Calculated bonds broken and formed (isolated molecules, 298.15 K, bond dissociation enthalpies in kJ/mol, machine-learned potential, ±2 kJ/mol)

CSc1cc([N+](=O)[O-])on1 + hydrogen sulfide (S) -> methanethiol (CS) + O=[N+]([O-])c1cc(S)no1; broken C-S in CSc1cc([N+](=O)[O-])on1 311.7, S-H in hydrogen sulfide (S) 380.5; formed C-S in methanethiol (CS) 311.1, S-H in O=[N+]([O-])c1cc(S)no1 358.9; ΔH 692.2 - 670.0 = 22.2 kJ/mol